Calculated conformers (gas phase, atoms numbered as in the SMILES, hydrogens last, from a machine-learned potential, ±0.4 kJ/mol):

c1ccc2c(c1)CC(CNC1CC1)C2

conformer	shape	energy above the lowest (kJ/mol)
1	C7-C8-C9-N10 180°; C8-C9-N10-C11 -178°; C9-N10-C11-C12 157°	0.00
2	C7-C8-C9-N10 -179°; C8-C9-N10-C11 180°; C9-N10-C11-C12 89°	1.15
3	C7-C8-C9-N10 178°; C8-C9-N10-C11 -180°; C9-N10-C11-C12 156°	1.24
4	C7-C8-C9-N10 61°; C8-C9-N10-C11 75°; C9-N10-C11-C12 -166°	2.82
5	C7-C8-C9-N10 69°; C8-C9-N10-C11 176°; C9-N10-C11-C12 -88°	3.59

CC(C)c1ccc(-c2ccc([N+](=O)[O-])cc2)o1

conformer	shape	energy above the lowest (kJ/mol)
1	C1-C2-C4-C5 6°; C6-C7-C8-C9 5°; C10-C11-N12-O13 -179°	0.00
2	C1-C2-C4-C5 -118°; C6-C7-C8-C9 0°; C10-C11-N12-O13 -180°	1.01
3	C1-C2-C4-C5 62°; C6-C7-C8-C9 0°; C10-C11-N12-O13 0°	6.13

O=S(=O)(Nc1c[nH]nn1)C1CCCCC1

conformer	shape	energy above the lowest (kJ/mol)
1	O1-S2-N4-C5 -55°; S2-N4-C5-C6 59°; O1-S2-C10-C11 173°; S2 on C10 equatorial	0.00
2	O1-S2-N4-C5 -168°; S2-N4-C5-C6 45°; O1-S2-C10-C11 -170°; S2 on C10 axial	11.38
3	O1-S2-N4-C5 -38°; S2-N4-C5-C6 42°; O1-S2-C10-C11 35°; S2 on C10 axial	16.04
4	O1-S2-N4-C5 53°; S2-N4-C5-C6 -57°; O1-S2-C10-C11 66°	22.77

C#CSc1nc(CO)ncc1N(O)C#N

conformer	shape	energy above the lowest (kJ/mol)
1	C2-S3-C4-N5 3°; N5-C6-C7-O8 -5°; C6-C7-O8-H19 7°; C10-C11-N12-O13 -98°; C11-N12-O13-H21 -118°; hydrogen bond O8-H···N5 2.02 Å	0.00
2	C2-S3-C4-N5 -2°; N5-C6-C7-O8 4°; C6-C7-O8-H19 -5°; C10-C11-N12-O13 39°; C11-N12-O13-H21 115°; hydrogen bond O8-H···N5 2.02 Å	4.97
3	C2-S3-C4-N5 16°; N5-C6-C7-O8 1°; C6-C7-O8-H19 0°; C10-C11-N12-O13 -104°; C11-N12-O13-H21 -69°; hydrogen bond O8-H···N5 2.02 Å	13.86
4	C2-S3-C4-N5 17°; N5-C6-C7-O8 -177°; C6-C7-O8-H19 -5°; C10-C11-N12-O13 -104°; C11-N12-O13-H21 -69°; hydrogen bond O8-H···N9 2.05 Å	14.38
5	C2-S3-C4-N5 147°; N5-C6-C7-O8 179°; C6-C7-O8-H19 2°; C10-C11-N12-O13 -13°; C11-N12-O13-H21 -116°; hydrogen bond O8-H···N9 2.04 Å	16.66

CC(=O)CSCC(F)(F)F

conformer	shape	energy above the lowest (kJ/mol)
1	C1-C2-C4-S5 -86°; C2-C4-S5-C6 -68°; C4-S5-C6-C7 -87°; S5-C6-C7-F8 60°	0.00
2	C1-C2-C4-S5 79°; C2-C4-S5-C6 58°; C4-S5-C6-C7 -111°; S5-C6-C7-F8 61°	3.77
3	C1-C2-C4-S5 -179°; C2-C4-S5-C6 58°; C4-S5-C6-C7 73°; S5-C6-C7-F8 177°	4.93
4	C1-C2-C4-S5 84°; C2-C4-S5-C6 66°; C4-S5-C6-C7 166°; S5-C6-C7-F8 176°	8.70
5	C1-C2-C4-S5 -54°; C2-C4-S5-C6 -165°; C4-S5-C6-C7 -81°; S5-C6-C7-F8 179°	13.13

NC(=O)[C@H]1CCC(=O)[C@H](CO)C1

conformer	shape	energy above the lowest (kJ/mol)
1	H13-N1-C2-O3 -2°; N1-C2-C4-C5 137°; C7-C9-C10-O11 -59°; C9-C10-O11-H23 72°; hydrogen bond O11-H···O8 2.26 Å	0.00
2	H13-N1-C2-O3 -2°; N1-C2-C4-C5 137°; C7-C9-C10-O11 64°; C9-C10-O11-H23 -60°; hydrogen bond O11-H···O8 2.06 Å	1.07
3	H13-N1-C2-O3 1°; N1-C2-C4-C5 84°; C7-C9-C10-O11 63°; C9-C10-O11-H23 -62°; hydrogen bond O11-H···O8 2.08 Å	1.67
4	H13-N1-C2-O3 -172°; N1-C2-C4-C5 148°; C7-C9-C10-O11 -179°; C9-C10-O11-H23 -69°	4.70
5	H13-N1-C2-O3 -178°; N1-C2-C4-C5 -97°; C7-C9-C10-O11 66°; C9-C10-O11-H23 -63°; hydrogen bond O11-H···O8 2.09 Å	8.93